Isomers of C14H20N2OS, calculated (isolated molecules, 298.15 K, ±0.012 eV)

isomer: relative enthalpy (eV)
O=C(Cc1c[nH]cn1)[C@H]1SC[C@H]2CCCCC[C@H]21: 0.150
O=C(Cc1c[nH]cn1)[C@H]1SC[C@@H]2CCCCC[C@H]21: 0.044
O=C(Cc1c[nH]cn1)[C@H]1SC[C@@H]2CCCCC[C@@H]21: 0.037
O=C(Cc1c[nH]cn1)[C@H]1SC[C@H]2CCCCC[C@@H]21: 0.000